Calculated bonds broken and formed (isolated molecules, 298.15 K, bond dissociation enthalpies in kJ/mol, from a machine-learned potential, ±1.7 kJ/mol):

NN=CCl + S -> NN=CS + Cl
Broken: C-Cl in NN=CCl 381, S-H in S 380
Formed: C-S in NN=CS 339, Cl-H in Cl 431
ΔH = 761 - 770 = -9 kJ/mol